**Electron affinities of radicals (computed, isolated molecules, 298.15 K, from a machine-learned potential, ±2 kJ/mol)**

radical,anion,electron affinity (kJ/mol)
CSCC([O])C(O)C(F)(F)F,CSCC([O-])C(O)C(F)(F)F,319.5
CSCC(O)C([O])C(F)(F)F,CSCC(O)C([O-])C(F)(F)F,311.6
CSCC([O])C(O)c1ccccc1,CSCC([O-])C(O)c1ccccc1,285.1
CSCC(O)C([O])c1ccccc1,CSCC(O)C([O-])c1ccccc1,280.7
C[Si](C)(C)C([O])C(O)Cc1ccc(N)cc1,C[Si](C)(C)C([O-])C(O)Cc1ccc(N)cc1,203.4
C[Si](C)(C)C(O)C([O])Cc1ccc(N)cc1,C[Si](C)(C)C(O)C([O-])Cc1ccc(N)cc1,267.4
C[Si](C)(C)C(O)C(O)Cc1ccc([NH])cc1,C[Si](C)(C)C(O)C(O)Cc1ccc([NH-])cc1,185.7
C[Si](C)(C)CC([O])C(O)c1cccs1,C[Si](C)(C)CC([O-])C(O)c1cccs1,288.7
C[Si](C)(C)CC(O)C([O])c1cccs1,C[Si](C)(C)CC(O)C([O-])c1cccs1,287.5
Cc1ccc(C([O])C(C)O)cc1,Cc1ccc(C([O-])C(C)O)cc1,263.7
Cc1ccc(C(O)C(C)[O])cc1,Cc1ccc(C(O)C(C)[O-])cc1,262.6
Cc1ccc(C([O])C(O)CCC#N)cc1,Cc1ccc(C([O-])C(O)CCC#N)cc1,303.0
Cc1ccc(C(O)C([O])CCC#N)cc1,Cc1ccc(C(O)C([O-])CCC#N)cc1,310.7
Cc1ccc(C(O)C(O)C[CH]C#N)cc1,Cc1ccc(C(O)C(O)C[CH-]C#N)cc1,165.1